## Computed acidities (isolated molecules, 298.15 K, ±0.03 eV)

### CC(C)c1cccc(CCC(N)=O)c1

| ion formed | atom | deprotonation enthalpy (eV) |
| --- | --- | --- |
| CC(C)c1cccc(CCC([NH-])=O)c1 | N | 15.458 |
| CC(C)c1cccc(C[CH-]C(N)=O)c1 | C | 16.046 |

### CC(C)c1cccc(CCC=O)c1

| ion formed | atom | deprotonation enthalpy (eV) |
| --- | --- | --- |
| CC(C)c1cccc(C[CH-]C=O)c1 | C | 15.503 |

### CC(C)c1cccc(CCS(C)(=O)=O)c1

| ion formed | atom | deprotonation enthalpy (eV) |
| --- | --- | --- |
| CC(C)c1cccc(C[CH-]S(C)(=O)=O)c1 | C | 15.858 |
| [CH2-]S(=O)(=O)CCc1cccc(C(C)C)c1 | C | 15.872 |